**Computed enthalpies of isomers (isolated molecules, 298.15 K)**

**C13H17F3N6OS (±1.4 kJ/mol)**

isomer: ΔH relative to the lowest isomer listed (kJ/mol)
C[C@H](Sc1ccn(C(F)(F)F)n1)[C@H](C(=O)c1nn[nH]n1)C(C)(C)C: 0
C[C@H](Sc1ccn(C(F)(F)F)n1)[C@@H](C(=O)c1nn[nH]n1)C(C)(C)C: 6

**C9H14O2 (±0.9 kJ/mol)**

C=C[C@H](C)C[C@@H](C=C)C(=O)O: 0
C=C[C@H](C)C[C@H](C=C)C(=O)O: 0

**C7H10OS (±0.8 kJ/mol)**

C#C[C@H]1CCC[C@H](S)O1: 0
C#C[C@H]1CCC[C@@H](S)O1: 3

**C15H29NO2Si (±1.2 kJ/mol)**

C=C[C@H]1C[C@H](C(C)=O)[C@@H]([Si](C)(C)C)CCCN1CO: 0
C=C[C@H]1C[C@@H](C(C)=O)[C@H]([Si](C)(C)C)CCCN1CO: 2
C=C[C@H]1C[C@H](C(C)=O)[C@H]([Si](C)(C)C)CCCN1CO: 4
C=C[C@H]1C[C@@H](C(C)=O)[C@@H]([Si](C)(C)C)CCCN1CO: 7

**C11H18F2N2O4SSi (±1.3 kJ/mol)**

C[Si](C)(CC(=O)O)[C@]1(C#N)[C@H](F)SC[C@H](NOCO)[C@H]1F: 0
C[Si](C)(CC(=O)O)[C@]1(C#N)[C@@H](F)SC[C@H](NOCO)[C@@H]1F: 27
C[Si](C)(CC(=O)O)[C@]1(C#N)[C@H](F)SC[C@@H](NOCO)[C@H]1F: 31
C[Si](C)(CC(=O)O)[C@]1(C#N)[C@@H](F)SC[C@H](NOCO)[C@H]1F: 31

**C17H23N3S (±4 kJ/mol)**

CC(C)(C)[C@]1(Cc2cncc3ncncc23)CCCCS1: 0
N#CNC[C@H]1CC[C@@H]2CCCC[C@@]2(Sc2cccnc2)C1: 1

**C8H15N2OP (±0.9 kJ/mol)**

C=C[C@H](N/C=C/P(C)C)C(N)=O: 0
C=C[C@H](N/C=C\P(C)C)C(N)=O: 5

**C9H11ClO (±0.9 kJ/mol)**

C#C[C@H]1[C@H]2CCO[C@H]2C[C@@H]1Cl: 0
C#C[C@H]1[C@H]2CCO[C@@H]2C[C@@H]1Cl: 55
C#C[C@H]1[C@@H]2CCO[C@H]2C[C@H]1Cl: 63
C#C[C@H]1[C@H]2CCO[C@@H]2C[C@H]1Cl: 63